# Geometry and vibrations, calculated (isolated molecules, Å, at the energy minimum)

## CC(=O)c1ccc(-c2ccc(F)cc2)s1, C12H9FOS

24
C12H9FOS
C 1.03 4.15 2.22
C 1.54 3.19 1.17
O 2.57 3.41 0.55
C 0.74 1.99 0.91
C -0.41 1.56 1.52
C -0.89 0.34 1.00
C -0.09 -0.15 -0.01
C -0.29 -1.38 -0.78
C -0.94 -2.48 -0.21
C -1.15 -3.64 -0.93
C -0.69 -3.71 -2.23
F -0.88 -4.83 -2.94
C -0.03 -2.65 -2.84
C 0.17 -1.48 -2.10
S 1.25 0.88 -0.30
H 1.76 4.94 2.35
H 0.88 3.63 3.17
H 0.08 4.56 1.91
H -0.90 2.11 2.31
H -1.80 -0.15 1.32
H -1.27 -2.42 0.82
H -1.65 -4.49 -0.50
H 0.31 -2.74 -3.86
H 0.66 -0.64 -2.57

Vibrational wavenumbers, cm⁻¹: 41, 47, 70, 86, 118, 129, 176, 226, 240, 334, 369, 375, 420, 430, 475, 497, 531, 582, 599, 615, 628, 643, 702, 729, 766, 818, 828, 833, 854, 907, 938, 959, 977, 984, 1033, 1046, 1054, 1094, 1116, 1180, 1232, 1270, 1278, 1307, 1309, 1326, 1367, 1396, 1443, 1477, 1486, 1491, 1550, 1579, 1636, 1657, 1728, 3048, 3121, 3167, 3188, 3194, 3211, 3218, 3218, 3225
Zero-point energy: 110.9 kcal/mol
Entropy at 298.15 K (vibrations below 60 cm^-1 counted as 60): 483.8 J/(mol K)
Rotational constants (GHz): 2.098, 0.224, 0.205

## CC(=O)CCOc1nc(Cl)no1, C6H7ClN2O3

19
C6H7ClN2O3
C -0.97 3.05 0.54
C 0.16 2.22 -0.00
O 0.96 2.65 -0.81
C 0.26 0.79 0.49
C 1.34 0.03 -0.23
O 1.50 -1.30 0.33
C 0.60 -2.17 -0.03
N -0.42 -2.02 -0.82
C -0.94 -3.28 -0.79
Cl -2.33 -3.71 -1.66
N -0.32 -4.15 -0.05
O 0.75 -3.39 0.47
H -0.85 4.08 0.23
H -1.00 2.98 1.63
H -1.91 2.65 0.17
H -0.71 0.30 0.36
H 0.46 0.81 1.57
H 1.12 -0.06 -1.29
H 2.31 0.50 -0.11

Vibrational wavenumbers, cm⁻¹: 34, 38, 58, 94, 109, 165, 189, 200, 284, 363, 371, 421, 475, 482, 546, 618, 680, 738, 772, 775, 859, 918, 948, 959, 998, 1028, 1085, 1106, 1132, 1199, 1257, 1318, 1334, 1347, 1379, 1401, 1427, 1469, 1477, 1487, 1501, 1548, 1648, 1772, 3044, 3050, 3096, 3109, 3117, 3166, 3182
Zero-point energy: 85.5 kcal/mol
Entropy at 298.15 K (vibrations below 60 cm^-1 counted as 60): 459.5 J/(mol K)
Rotational constants (GHz): 1.491, 0.370, 0.317

## CO[C@@H]1C(=O)NC(=O)[C@@H]1C1CCC1, C9H13NO3

26
C9H13NO3
C -2.04 -1.80 1.97
O -1.12 -1.30 1.01
C -0.32 -0.27 1.50
C -1.02 1.09 1.55
O -2.16 1.33 1.86
N -0.06 2.03 1.21
C 1.12 1.48 0.72
O 2.08 2.13 0.39
C 0.92 -0.02 0.62
C 0.71 -0.45 -0.83
C 1.81 -0.18 -1.88
C 0.68 0.03 -2.91
C -0.29 0.30 -1.74
H -2.76 -1.04 2.26
H -1.51 -2.16 2.86
H -2.55 -2.64 1.50
H -0.00 -0.49 2.53
H -0.22 3.02 1.26
H 1.81 -0.52 1.01
H 0.45 -1.51 -0.82
H 2.32 0.76 -1.67
H 2.53 -0.96 -2.05
H 0.43 -0.90 -3.42
H 0.81 0.81 -3.65
H -1.30 -0.08 -1.79
H -0.32 1.37 -1.51

Vibrational wavenumbers, cm⁻¹: 43, 61, 111, 118, 133, 155, 184, 208, 247, 292, 344, 381, 440, 454, 549, 596, 635, 651, 694, 747, 752, 777, 807, 863, 912, 924, 938, 970, 975, 1018, 1055, 1063, 1118, 1150, 1183, 1187, 1200, 1203, 1243, 1251, 1260, 1263, 1267, 1278, 1293, 1308, 1332, 1348, 1370, 1390, 1398, 1482, 1488, 1494, 1497, 1522, 1526, 1800, 1843, 2976, 3014, 3053, 3070, 3074, 3086, 3092, 3108, 3122, 3128, 3141, 3156, 3615
Zero-point energy: 136.4 kcal/mol
Entropy at 298.15 K (vibrations below 60 cm^-1 counted as 60): 457.9 J/(mol K)
Rotational constants (GHz): 1.141, 0.689, 0.534

## CO[C@@]12CCCC[C@@H]1c1onc(C(=O)O)c1N2, C11H14N2O4

31
C11H14N2O4
C 2.29 1.63 -1.43
O 0.99 1.94 -0.94
C 0.34 0.93 -0.24
C -1.00 1.52 0.20
C -2.03 1.60 -0.93
C -2.29 0.21 -1.48
C -1.01 -0.37 -2.06
C 0.14 -0.40 -1.06
C 0.10 -1.34 0.09
O -0.18 -2.64 0.27
N 0.17 -2.96 1.57
C 0.69 -1.86 2.11
C 1.15 -1.89 3.52
O 1.57 -0.91 4.07
O 1.05 -3.08 4.13
C 0.68 -0.80 1.19
N 1.11 0.51 0.97
H 2.74 2.58 -1.70
H 2.24 1.01 -2.33
H 2.89 1.14 -0.67
H -1.40 0.89 0.99
H -0.79 2.50 0.62
H -1.66 2.26 -1.72
H -2.95 2.04 -0.54
H -2.67 -0.44 -0.69
H -3.06 0.24 -2.26
H -1.16 -1.37 -2.45
H -0.69 0.25 -2.91
H 1.07 -0.60 -1.60
H 0.67 -3.71 3.51
H 1.00 1.13 1.75

Vibrational wavenumbers, cm⁻¹: 49, 70, 92, 99, 108, 136, 179, 202, 256, 263, 294, 305, 317, 364, 388, 422, 461, 492, 513, 553, 601, 603, 625, 646, 664, 704, 729, 762, 767, 795, 835, 841, 869, 918, 947, 968, 977, 1002, 1021, 1057, 1080, 1091, 1121, 1152, 1154, 1180, 1189, 1201, 1232, 1248, 1276, 1288, 1305, 1327, 1338, 1358, 1367, 1376, 1393, 1396, 1403, 1416, 1462, 1470, 1474, 1488, 1496, 1506, 1510, 1521, 1585, 1660, 1836, 3021, 3025, 3030, 3038, 3039, 3043, 3084, 3088, 3090, 3098, 3105, 3151, 3540, 3718
Zero-point energy: 158.5 kcal/mol
Entropy at 298.15 K (vibrations below 60 cm^-1 counted as 60): 501.2 J/(mol K)
Rotational constants (GHz): 0.860, 0.327, 0.287

## CO[C@@]12CCCC[C@H]1c1onc(C(=O)O)c1N2, C11H14N2O4

31
C11H14N2O4
C 0.32 2.11 -1.55
O -0.08 0.80 -1.20
C -0.29 0.56 0.19
C -1.39 1.44 0.74
C -2.66 1.20 -0.09
C -3.05 -0.28 -0.18
C -1.91 -1.19 -0.65
C -0.73 -0.93 0.27
C 0.62 -1.55 0.16
O 1.14 -2.77 -0.04
N 2.50 -2.68 0.22
C 2.74 -1.42 0.59
C 4.13 -1.00 0.90
O 4.40 0.13 1.18
O 5.05 -1.97 0.85
C 1.56 -0.67 0.57
N 1.00 0.57 0.92
H 0.55 2.08 -2.61
H 1.21 2.42 -1.01
H -0.48 2.83 -1.38
H -1.10 2.49 0.72
H -1.54 1.17 1.78
H -2.50 1.59 -1.10
H -3.48 1.77 0.34
H -3.91 -0.38 -0.84
H -3.37 -0.61 0.81
H -2.22 -2.23 -0.59
H -1.64 -0.97 -1.68
H -1.06 -1.10 1.30
H 4.61 -2.80 0.59
H 1.58 1.38 0.76

Vibrational wavenumbers, cm⁻¹: 49, 74, 77, 103, 113, 155, 200, 217, 225, 282, 304, 316, 334, 367, 385, 414, 445, 488, 512, 552, 600, 603, 627, 657, 667, 718, 727, 738, 788, 799, 817, 827, 851, 906, 933, 960, 966, 979, 1024, 1079, 1089, 1096, 1121, 1154, 1164, 1182, 1184, 1190, 1225, 1251, 1268, 1286, 1298, 1320, 1341, 1351, 1367, 1376, 1384, 1390, 1392, 1420, 1460, 1478, 1489, 1492, 1501, 1505, 1510, 1519, 1592, 1648, 1833, 2994, 3012, 3022, 3049, 3056, 3064, 3074, 3086, 3093, 3105, 3122, 3144, 3579, 3717
Zero-point energy: 158.5 kcal/mol
Entropy at 298.15 K (vibrations below 60 cm^-1 counted as 60): 498.8 J/(mol K)
Rotational constants (GHz): 1.041, 0.310, 0.265

## CSc1cccc(C(F)(F)F)n1, C7H6F3NS

18
C7H6F3NS
C -0.80 0.49 -2.94
S -1.37 1.65 -1.69
C -0.66 0.95 -0.25
C -0.87 1.60 0.97
C -0.32 1.06 2.11
C 0.42 -0.12 2.02
C 0.57 -0.68 0.77
C 1.34 -1.96 0.56
F 1.85 -2.42 1.71
F 2.36 -1.78 -0.29
F 0.56 -2.92 0.05
N 0.05 -0.17 -0.36
H -1.20 -0.50 -2.75
H -1.18 0.88 -3.89
H 0.28 0.46 -2.96
H -1.45 2.51 1.00
H -0.46 1.54 3.07
H 0.87 -0.59 2.88

Vibrational wavenumbers, cm⁻¹: 29, 72, 116, 123, 157, 191, 225, 322, 325, 358, 383, 446, 474, 527, 593, 655, 663, 726, 747, 754, 819, 843, 917, 984, 990, 1004, 1008, 1101, 1135, 1177, 1180, 1202, 1221, 1289, 1359, 1371, 1450, 1465, 1480, 1484, 1614, 1640, 3063, 3162, 3167, 3194, 3209, 3237
Zero-point energy: 76.7 kcal/mol
Entropy at 298.15 K (vibrations below 60 cm^-1 counted as 60): 437.7 J/(mol K)
Rotational constants (GHz): 1.364, 0.556, 0.425